Bond dissociation enthalpies (computed, isolated molecules, 298.15 K, machine-learned potential, ±0.5 kcal/mol)

**NCc1cccc(OCO)c1**

bond: radicals formed, bond dissociation enthalpy (kcal/mol)
C-O: NCc1cccc([O])c1 + [CH2]O, 69.1
C-N: [NH2] + [CH2]c1cccc(OCO)c1, 73.1
C-H: N[CH]c1cccc(OCO)c1 + [H], 80.4
C-C: [CH2]N + OCOc1c[c]ccc1, 95.1
C-H: NCc1cccc(O[CH]O)c1 + [H], 96.5
C-O: [CH2]Oc1cccc(CN)c1 + [OH], 97.9
C-O: NCc1c[c]ccc1 + [O]CO, 99.9
N-H: [NH]Cc1cccc(OCO)c1 + [H], 100.5
O-H: NCc1cccc(OC[O])c1 + [H], 105.8
C-H: NCc1c[c]cc(OCO)c1 + [H], 112.4
C-H: NCc1[c]c(OCO)ccc1 + [H], 112.9
C-H: NCc1cc[c]c(OCO)c1 + [H], 113.0
C-H: NCc1[c]ccc(OCO)c1 + [H], 113.4

**CCCc1ccc(F)cc1**

C-C: [CH2]C + [CH2]c1ccc(F)cc1, 76.9
C-H: CC[CH]c1ccc(F)cc1 + [H], 88.1
C-C: [CH3] + [CH2]Cc1ccc(F)cc1, 90.0
C-H: C[CH]Cc1ccc(F)cc1 + [H], 99.1
C-H: [CH2]CCc1ccc(F)cc1 + [H], 101.5
C-C: [CH2]CC + Fc1cc[c]cc1, 103.5
C-H: CCCc1[c]cc(F)cc1 + [H], 112.8
C-H: CCCc1c[c]c(F)cc1 + [H], 115.0
C-F: CCCc1cc[c]cc1 + [F], 126.6